# Computed reaction enthalpies from bond strengths (gas phase, 298.15 K, bond dissociation enthalpies in kcal/mol, ±0.6 kcal/mol)

O=C1NC(=O)C(c2ccc(F)cc2)C1CF + O -> Oc1ccc(F)cc1 + O=C1CC(CF)C(=O)N1: ΔH 9.7 kcal/mol
  broken: C-C in O=C1NC(=O)C(c2ccc(F)cc2)C1CF 98.5, O-H in O 118.6
  formed: C-O in Oc1ccc(F)cc1 111.1, C-H in O=C1CC(CF)C(=O)N1 96.3

CC(CO)CC(F)(F)F + C -> CC(C)CC(F)(F)F + CO: ΔH 5.9 kcal/mol
  broken: C-C in CC(CO)CC(F)(F)F 85.2, C-H in C 104.7
  formed: C-C in CC(C)CC(F)(F)F 88.0, C-H in CO 96.0